# Bonds broken and formed (computed, gas phase, 298.15 K, bond dissociation enthalpies in kJ/mol, ±1.9 kJ/mol)

N#CCCOCCl + Cl -> ClCCl + N#CCCO
Broken: C-O in N#CCCOCCl 361.3, Cl-H in Cl 431.1
Formed: C-Cl in ClCCl 329.8, O-H in N#CCCO 445.3
ΔH = 792.4 - 775.1 = 17.3 kJ/mol